Bonds broken and formed, calculated (isolated molecules, 298.15 K, bond dissociation enthalpies in kcal/mol, from a machine-learned potential, ±0.6 kcal/mol)

COCC=Cc1cccc(N(C)C)c1 + ClCl → CN(C)c1cccc(Cl)c1 + COCC=CCl: ΔH -17.9 kcal/mol
  broken: C-C in COCC=Cc1cccc(N(C)C)c1 116.6, Cl-Cl in ClCl 57.8
  formed: C-Cl in CN(C)c1cccc(Cl)c1 97.1, C-Cl in COCC=CCl 95.2